# Electron affinities of radicals (computed, gas phase, 298.15 K, ±0.5 kcal/mol)

| radical | anion | electron affinity (kcal/mol) |
| --- | --- | --- |
| COCN(C)C(=O)[CH]O | COCN(C)C(=O)[CH-]O | 28.8 |
| COCN(C)C(=O)C[O] | COCN(C)C(=O)C[O-] | 59.5 |
| COCN(C)C(=O)[CH]OC(F)(F)F | COCN(C)C(=O)[CH-]OC(F)(F)F | 46.8 |
| COCN(C)C(=O)[CH]SC | COCN(C)C(=O)[CH-]SC | 43.2 |
| COc1ccc([CH]C(=O)N(C)CC2CCC2)cc1 | COc1ccc([CH-]C(=O)N(C)CC2CCC2)cc1 | 39.9 |